# Bond lengths and angles, computed (isolated molecules, atoms numbered as in the SMILES, hydrogens last)

## C=C/C=C(\C(=O)CC(C)=O)c1ccc(OC)cc1

bond	length (Å)
C1=C2	1.341
C2-C3	1.449
C3=C4	1.353
C4-C5	1.495
C5=O6	1.215
C5-C7	1.528
C7-C8	1.523
C8-C9	1.500
C8=O10	1.211
C4-C11	1.475
C11:C12	1.393
C12:C13	1.392
C13:C14	1.391
C14-O15	1.357
O15-C16	1.415
C14:C17	1.397
C17:C18	1.381
C18:C11	1.402
C1-H19	1.080
C1-H20	1.082
C2-H21	1.080
C3-H22	1.086
C7-H23	1.086
C7-H24	1.092
C9-H25	1.085
C9-H26	1.091
C9-H27	1.090
C12-H28	1.082
C13-H29	1.079
C16-H30	1.091
C16-H31	1.091
C16-H32	1.084
C17-H33	1.081
C18-H34	1.082

angle	value (degrees)
C1-C2-C3	121.4
C2-C3-C4	127.7
C3-C4-C5	120.1
C3-C4-C11	121.6
C5-C4-C11	118.2
C4-C5-O6	122.3
C4-C5-C7	117.4
O6-C5-C7	120.2
C5-C7-C8	111.1
C7-C8-C9	116.9
C7-C8-O10	120.3
C9-C8-O10	122.8
C4-C11-C12	120.4
C4-C11-C18	121.7

## C=C/C=C(\C(=O)CCO)[C@H]1CO1

bond	length (Å)
C1=C2	1.341
C2-C3	1.450
C3=C4	1.351
C4-C5	1.492
C5=O6	1.220
C5-C7	1.512
C7-C8	1.517
C8-O9	1.414
C4-C10	1.490
C10-C11	1.462
C11-O12	1.429
O12-C10	1.436
C1-H13	1.080
C1-H14	1.082
C2-H15	1.078
C3-H16	1.087
C7-H17	1.093
C7-H18	1.094
C8-H19	1.093
C8-H20	1.088
O9-H21	0.962
C10-H22	1.086
C11-H23	1.082
C11-H24	1.082

angle	value (degrees)
C1-C2-C3	120.6
C2-C3-C4	128.7
C3-C4-C5	124.0
C3-C4-C10	119.2
C5-C4-C10	116.8
C4-C5-O6	122.3
C4-C5-C7	117.1
O6-C5-C7	120.7
C5-C7-C8	112.2
C7-C8-O9	112.2
C4-C10-C11	121.4
C4-C10-O12	116.1
C11-C10-O12	59.1
C10-C11-O12	59.5

## C=C/C=C(\C(=O)CCO)S(C)(=O)=O

bond	length (Å)
C1=C2	1.339
C2-C3	1.451
C3=C4	1.342
C4-C5	1.502
C5=O6	1.215
C5-C7	1.505
C7-C8	1.538
C8-O9	1.407
C4-S10	1.768
S10-C11	1.760
S10=O12	1.432
S10=O13	1.442
C1-H14	1.082
C1-H15	1.079
C2-H16	1.082
C3-H17	1.085
C7-H18	1.090
C7-H19	1.088
C8-H20	1.089
C8-H21	1.093
O9-H22	0.965
C11-H23	1.085
C11-H24	1.088
C11-H25	1.086

angle	value (degrees)
C1-C2-C3	121.5
C2-C3-C4	125.5
C3-C4-C5	126.7
C3-C4-S10	117.9
C5-C4-S10	115.3
C4-C5-O6	119.6
C4-C5-C7	118.6
O6-C5-C7	121.7
C5-C7-C8	110.1
C7-C8-O9	112.7
C4-S10-C11	104.9
C4-S10-O12	108.5
C4-S10-O13	106.4
C11-S10-O12	108.6

## C=C/C=C(/C(=O)CCO)c1ccc(N)cc1

bond	length (Å)
C1=C2	1.341
C2-C3	1.448
C3=C4	1.350
C4-C5	1.496
C5=O6	1.220
C5-C7	1.512
C7-C8	1.517
C8-O9	1.414
C4-C10	1.482
C10:C11	1.396
C11:C12	1.388
C12:C13	1.396
C13-N14	1.394
C13:C15	1.397
C15:C16	1.386
C16:C10	1.397
C1-H17	1.082
C1-H18	1.080
C2-H19	1.083
C3-H20	1.085
C7-H21	1.092
C7-H22	1.094
C8-H23	1.093
C8-H24	1.088
O9-H25	0.962
C11-H26	1.082
C12-H27	1.083
N14-H28	1.006
N14-H29	1.006
C15-H30	1.082
C16-H31	1.083

angle	value (degrees)
C1-C2-C3	122.1
C2-C3-C4	125.6
C3-C4-C5	117.2
C3-C4-C10	123.3
C5-C4-C10	119.5
C4-C5-O6	121.3
C4-C5-C7	118.0
O6-C5-C7	120.7
C5-C7-C8	112.1
C7-C8-O9	112.0
C4-C10-C11	121.3
C4-C10-C16	120.9
C11-C10-C16	117.8
C10-C11-C12	121.3

## C=C/C=C(/C(=O)CCl)S(C)(=O)=O

bond	length (Å)
C1=C2	1.341
C2-C3	1.448
C3=C4	1.351
C4-C5	1.504
C5=O6	1.211
C5-C7	1.513
C7-Cl8	1.786
C4-S9	1.774
S9-C10	1.764
S9=O11	1.433
S9=O12	1.434
C1-H13	1.082
C1-H14	1.080
C2-H15	1.079
C3-H16	1.086
C7-H17	1.083
C7-H18	1.083
C10-H19	1.085
C10-H20	1.087
C10-H21	1.088

angle	value (degrees)
C1-C2-C3	120.1
C2-C3-C4	129.2
C3-C4-C5	116.6
C3-C4-S9	121.3
C5-C4-S9	122.0
C4-C5-O6	119.4
C4-C5-C7	121.4
O6-C5-C7	119.1
C5-C7-Cl8	109.3
C4-S9-C10	104.9
C4-S9-O11	108.0
C4-S9-O12	107.8
C10-S9-O11	107.5
C10-S9-O12	108.3